# Isomers, calculated (isolated molecules, 298.15 K)

## C7H10O2S (±0.8 kJ/mol)

| isomer | relative enthalpy (kJ/mol) |
| --- | --- |
| C=C[C@H](C=O)OC/C=C\S | 0.0 |
| C=C[C@H](C=O)OC/C=C/S | 1.8 |

## C14H21N3O3S (±1.3 kJ/mol)

| isomer | relative enthalpy (kJ/mol) |
| --- | --- |
| CN[C@]1(Cc2ccccc2)CN[C@](C(C)=O)(S(N)(=O)=O)C1 | 0.0 |
| CN[C@]1(Cc2ccccc2)CN[C@@](C(C)=O)(S(N)(=O)=O)C1 | 6.5 |

## C18H28N2O2S (±1.4 kJ/mol)

| isomer | relative enthalpy (kJ/mol) |
| --- | --- |
| CN[C@]1(OC(=O)[C@H]2CC[C@H]3CCCCC[C@H]3C2)CCS[C@H]1C#N | 0.0 |
| CN[C@]1(OC(=O)[C@H]2CC[C@H]3CCCCC[C@@H]3C2)CCS[C@H]1C#N | 8.1 |
| CN[C@]1(OC(=O)[C@H]2CC[C@H]3CCCCC[C@@H]3C2)CCS[C@@H]1C#N | 16.5 |
| CN[C@]1(OC(=O)[C@H]2CC[C@@H]3CCCCC[C@@H]3C2)CCS[C@H]1C#N | 18.1 |

## C15H20BNO7 (±1.4 kJ/mol)

| isomer | relative enthalpy (kJ/mol) |
| --- | --- |
| C[C@H]1C[C@@H](OC(=O)c2cc([N+](=O)[O-])ccc2CCO)C[C@@H]1B(O)O | 0.0 |
| C[C@H]1C[C@H](OC(=O)c2cc([N+](=O)[O-])ccc2CCO)C[C@@H]1B(O)O | 0.3 |
| C[C@H]1C[C@@H](OC(=O)c2cc([N+](=O)[O-])ccc2CCO)C[C@H]1B(O)O | 3.0 |
| C[C@H]1C[C@H](OC(=O)c2cc([N+](=O)[O-])ccc2CCO)C[C@H]1B(O)O | 15.1 |

## C11H16F2N5O4PS (±1.4 kJ/mol)

| isomer | relative enthalpy (kJ/mol) |
| --- | --- |
| CP(C)NN[C@]1(C(F)F)CS[C@H](C(=O)Oc2ncno2)[C@H]1/C=N/O | 0.0 |
| CP(C)NN[C@]1(C(F)F)CS[C@H](C(=O)Oc2ncno2)[C@@H]1/C=N\O | 5.2 |
| CP(C)NN[C@]1(C(F)F)CS[C@H](C(=O)Oc2ncno2)[C@@H]1/C=N/O | 11.2 |
| CP(C)NN[C@]1(C(F)F)CS[C@@H](C(=O)Oc2ncno2)[C@H]1/C=N/O | 15.5 |

## C5H3Cl2N (±1.5 kJ/mol)

| isomer | relative enthalpy (kJ/mol) |
| --- | --- |
| Clc1cccc(Cl)n1 | 0.0 |
| Clc1ccnc(Cl)c1 | 5.4 |
| Clc1ccc(Cl)nc1 | 9.0 |
| Clc1cccnc1Cl | 14.2 |

## C3H5FO2 (±0.7 kJ/mol)

| isomer | relative enthalpy (kJ/mol) |
| --- | --- |
| O[C@H]1C[C@H](F)O1 | 0.0 |
| O[C@H]1C[C@@H](F)O1 | 0.6 |

## C12H14N4O4 (±1.3 kJ/mol)

| isomer | relative enthalpy (kJ/mol) |
| --- | --- |
| c1nnc(OCC[C@H]2C[C@@H]3COc4onnc4[C@@H]3C2)o1 | 0.0 |
| c1nnc(OCC[C@H]2C[C@H]3COc4onnc4[C@H]3C2)o1 | 0.2 |
| c1nnc(OCC[C@H]2C[C@@H]3COc4onnc4[C@H]3C2)o1 | 19.6 |
| c1nnc(OCC[C@H]2C[C@H]3COc4onnc4[C@@H]3C2)o1 | 20.8 |